Calculated reaction enthalpies from bond strengths (gas phase, 298.15 K, bond dissociation enthalpies in kJ/mol, machine-learned potential, ±2 kJ/mol)

CCN1CC(OC)CC1=O + water, O → ethanol, CCO + COC1CNC(=O)C1; broken C-N in CCN1CC(OC)CC1=O 395.5, O-H in water, O 496.4; formed C-O in ethanol, CCO 392.7, N-H in COC1CNC(=O)C1 452.0; ΔH 891.9 - 844.7 = 47.2 kJ/mol